Distorted molecules: calculated positions (Å) and forces (eV/Å, ±0.009); atoms in the order of the SMILES, hydrogens last

# CC(C)c1ccco1

Energy above the relaxed shape: 0.333 eV

18
positions, forces
C 0.771 1.576 -1.081 0.049 -0.017 0.001
C 0.768 0.724 0.188 -0.450 0.112 -0.100
C 0.215 1.516 1.372 0.072 0.030 0.041
C 0.009 -0.542 -0.013 -0.710 -0.828 -0.190
C 0.352 -1.854 0.046 -0.154 -0.128 -0.032
C -0.838 -2.601 -0.242 0.297 -0.980 0.055
C -1.809 -1.684 -0.455 -1.274 -4.135 -0.365
O -1.355 -0.524 -0.331 2.280 6.250 0.633
H 1.177 1.020 -1.926 -0.004 0.011 0.014
H 1.372 2.472 -0.935 0.004 0.025 -0.003
H -0.243 1.883 -1.331 -0.029 0.007 -0.009
H 1.794 0.424 0.413 -0.053 -0.075 -0.012
H -0.813 1.818 1.176 -0.027 0.008 -0.007
H 0.227 0.921 2.284 0.000 -0.001 -0.015
H 0.809 2.415 1.539 -0.021 -0.002 -0.009
H 1.331 -2.239 0.270 0.006 -0.028 -0.001
H -0.951 -3.669 -0.285 0.059 -0.022 0.012
H -2.853 -1.756 -0.700 -0.046 -0.226 -0.012

Bond to hydrogen, length, relaxed length, force on H away from its neighbour:
C1–H9 1.090 1.090 -0.018
C1–H10 1.089 1.089 0.022
C1–H11 1.089 1.089 0.031
C2–H12 1.092 1.092 -0.032
C3–H13 1.089 1.089 0.029
C3–H14 1.089 1.089 -0.012
C3–H15 1.090 1.090 -0.014
C5–H16 1.076 1.076 0.015
C6–H17 1.075 1.075 0.015
C7–H18 1.075 1.075 0.063

# COC(Cc1ccc(Cl)cc1)(NC(C)=O)OC

Energy above the relaxed shape: 7.738 eV

33
positions, forces
C 2.884 0.343 1.816 5.451 5.869 2.943
O 2.111 -0.640 1.400 -2.691 0.244 -1.015
C 0.869 -0.131 0.898 0.962 -2.024 0.746
C 0.314 -1.402 0.282 -10.633 3.624 9.160
C -1.018 -1.090 -0.475 -1.563 0.622 8.683
C -2.287 -0.702 0.262 4.113 -1.006 0.096
C -3.349 -0.325 -0.434 -2.248 -0.605 -0.110
C -3.381 -0.432 -1.792 -0.161 0.755 -3.102
Cl -4.825 0.001 -2.730 0.494 -0.317 0.720
C -2.254 -0.718 -2.479 1.815 -0.026 -3.218
C -1.061 -0.956 -1.732 0.758 -1.067 -7.229
N 1.017 0.851 -0.110 -2.726 0.214 6.772
C 1.525 0.942 -1.191 9.594 -7.464 -13.281
C 1.435 2.064 -2.255 -0.087 -0.416 5.247
O 2.254 -0.185 -1.757 -3.349 4.854 3.142
O 0.136 0.610 1.941 0.827 -2.932 -2.312
C -0.170 -0.235 3.080 0.782 -0.189 0.094
H 3.764 -0.147 2.441 -1.883 1.227 -1.093
H 3.458 1.088 1.044 -1.305 -2.379 0.744
H 2.417 1.351 2.473 0.579 -3.417 -1.170
H 0.830 -1.910 -0.239 7.744 -5.487 -7.193
H 0.141 -2.304 1.210 0.068 2.905 -2.239
H -2.293 -0.679 1.332 -0.044 -0.141 0.316
H -4.338 -0.241 -0.081 -0.723 0.694 1.421
H -2.147 -0.736 -3.680 -0.626 0.075 3.122
H -0.138 -1.257 -2.269 -0.659 0.563 -0.051
H 0.498 1.619 0.064 -2.276 3.074 1.585
H 1.382 2.861 -1.503 -0.907 1.167 -1.100
H 0.542 1.733 -2.707 -0.890 0.689 -1.332
H 2.357 2.194 -2.755 0.428 -0.556 -0.856
H -0.506 0.605 3.668 -0.793 -0.672 1.038
H 0.805 -0.618 3.556 -1.535 0.268 -0.870
H -0.938 -1.099 2.883 1.485 1.857 0.343

Bond to hydrogen, length, relaxed length, force on H away from its neighbour:
C1–H18 1.185 1.086 -2.481
C1–H19 1.217 1.089 -2.544
C1–H20 1.291 1.091 -3.474
C4–H21 0.892 1.087 11.805
C4–H22 1.306 1.090 -3.607
C6–H23 1.070 1.081 0.313
C7–H24 1.053 1.080 1.210
C10–H25 1.206 1.080 -3.166
C11–H26 1.109 1.083 -0.676
N12–H27 0.943 1.005 4.048
C14–H28 1.097 1.087 0.138
C14–H29 1.054 1.091 1.109
C14–H30 1.057 1.085 0.710
C17–H31 1.079 1.088 0.289
C17–H32 1.151 1.088 -1.750
C17–H33 1.173 1.092 -2.398